Enthalpies of isomers (computed, gas phase, 298.15 K)

C10H21N3O2S (±0.7 kcal/mol)

isomer,relative enthalpy (kcal/mol)
O=S(=O)(NC1CNCNC1)C1CCCCC1,0.0
O=S(=O)(N[C@H]1CCCNC1)[C@H]1CCCNC1,2.7
CO[C@]1(NC(C)=O)C[C@H](SC)CC[C@H]1NN,8.4
NN[C@]12CCC[C@H]1CCCC[C@@H]2S(N)(=O)=O,13.4

C15H24F2N2O4 (±0.3 kcal/mol)

isomer,relative enthalpy (kcal/mol)
COC(=O)[C@]12NC[C@H](O)[C@H](F)[C@H]1[C@H](NCC1CCOCC1)[C@@H]2F,0.0
COC(=O)[C@]12NC[C@H](O)[C@H](F)[C@H]1[C@@H](NCC1CCOCC1)[C@@H]2F,2.8
COC(=O)[C@]12NC[C@H](O)[C@H](F)[C@@H]1[C@H](NCC1CCOCC1)[C@H]2F,20.9

C10H16N4O2S (±0.3 kcal/mol)

isomer,relative enthalpy (kcal/mol)
CCO[C@H]1CCN[C@H](C(=O)Nc2ncns2)C1,0.0
CCO[C@H]1CCN[C@@H](C(=O)Nc2ncns2)C1,0.3

C14H19N (±0.2 kcal/mol)

isomer,relative enthalpy (kcal/mol)
CN(C)C/C=C/c1cccc(C2CC2)c1,0.0
CN(C)C/C=C\c1cccc(C2CC2)c1,1.2

C5H9BO3S (±0.5 kcal/mol)

isomer,relative enthalpy (kcal/mol)
O=C1[C@H](S)CC[C@@H]1B(O)O,0.0
O=C[C@]1(B(O)O)CCSC1,8.8
OB(O)[C@H]1CCO[C@H]2S[C@H]21,25.8
C=C[C@H](O/C=C\S)B(O)O,43.4

C8H12O3 (±0.2 kcal/mol)

isomer,relative enthalpy (kcal/mol)
C=C(CO)CO/C=C\[C@H]1CO1,0.0
C=C(CO)CO/C=C/[C@H]1CO1,0.9

C10H15F (±0.5 kcal/mol)

isomer,relative enthalpy (kcal/mol)
CC(C)(C)[C@@H]1C=C[C@@H](F)C=C1,0.0
C=C(C)[C@H]1C=CCC[C@@H]1CF,3.3
F[C@H]1CCC=C[C@@H]1C1CCC1,7.4
F[C@H]1C=CCC[C@H]1C1CCC1,8.3
FC[C@H]1CCC=C[C@@H]1C1CC1,12.5
CC(C)(C)/C=C/C=C/C=C\F,13.1
C=C[C@H](F)C[C@@H](C=C)C(=C)C,23.5
FC[C@H]1C[C@@H]1/C=C/C1CCC1,36.4

C16H10N6O2 (±1 kcal/mol)

isomer,relative enthalpy (kcal/mol)
N#Cn1nncc1OCOc1cc2ccccc2c2ncncc12,0.0
N#CC#Cc1ccc(CNc2ncc3cnccc3c2[N+](=O)[O-])[nH]1,50.0